Calculated electron affinities of radicals (isolated molecules, 298.15 K, machine-learned potential, ±3 kJ/mol):

radical: anion | electron affinity (kJ/mol)
[CH2]C(=O)NCOC(=O)C=Cc1ccc(N)cc1: [CH2-]C(=O)NCOC(=O)C=Cc1ccc(N)cc1 | 171.1
CC(=O)[N]COC(=O)C=Cc1ccc(N)cc1: CC(=O)[N-]COC(=O)C=Cc1ccc(N)cc1 | 288.3
CC(=O)NCOC(=O)C=Cc1ccc([NH])cc1: CC(=O)NCOC(=O)C=Cc1ccc([NH-])cc1 | 246.9